# Effects of one substituent, calculated (gas phase, 298.15 K, ±0.6 kcal/mol)

## Bond dissociation enthalpy

{"substituent": "acetoxy", "molecule": "CC(=O)Oc1cccc(C(=O)CC(C)(C)C)c1", "product": "CC(=O)Oc1c[c]cc(C(=O)CC(C)(C)C)c1 + [H]", "bond_dissociation_enthalpy_kcal_per_mol": 112.9}
{"substituent": "carboxy", "molecule": "CC(C)(C)CC(=O)c1cccc(C(=O)O)c1", "product": "CC(C)(C)CC(=O)c1c[c]cc(C(=O)O)c1 + [H]", "bond_dissociation_enthalpy_kcal_per_mol": 113.0}
{"substituent": "ethynyl", "molecule": "C#Cc1cccc(C(=O)CC(C)(C)C)c1", "product": "C#Cc1c[c]cc(C(=O)CC(C)(C)C)c1 + [H]", "bond_dissociation_enthalpy_kcal_per_mol": 112.9}
{"substituent": "ethyl", "molecule": "CCc1cccc(C(=O)CC(C)(C)C)c1", "product": "CCc1c[c]cc(C(=O)CC(C)(C)C)c1 + [H]", "bond_dissociation_enthalpy_kcal_per_mol": 112.6}
{"substituent": "carbamoyl", "molecule": "CC(C)(C)CC(=O)c1cccc(C(N)=O)c1", "product": "CC(C)(C)CC(=O)c1c[c]cc(C(N)=O)c1 + [H]", "bond_dissociation_enthalpy_kcal_per_mol": 113.2}
{"substituent": "acetamido", "molecule": "CC(=O)Nc1cccc(C(=O)CC(C)(C)C)c1", "product": "CC(=O)Nc1c[c]cc(C(=O)CC(C)(C)C)c1 + [H]", "bond_dissociation_enthalpy_kcal_per_mol": 112.7}
{"substituent": "bromo", "molecule": "CC(C)(C)CC(=O)c1cccc(Br)c1", "product": "CC(C)(C)CC(=O)c1c[c]cc(Br)c1 + [H]", "bond_dissociation_enthalpy_kcal_per_mol": 112.7}
{"substituent": "vinyl", "molecule": "C=Cc1cccc(C(=O)CC(C)(C)C)c1", "product": "C=Cc1c[c]cc(C(=O)CC(C)(C)C)c1 + [H]", "bond_dissociation_enthalpy_kcal_per_mol": 112.7}
{"substituent": "amino", "molecule": "CC(C)(C)CC(=O)c1cccc(N)c1", "product": "CC(C)(C)CC(=O)c1c[c]cc(N)c1 + [H]", "bond_dissociation_enthalpy_kcal_per_mol": 112.6}
{"substituent": "methyl", "molecule": "Cc1cccc(C(=O)CC(C)(C)C)c1", "product": "Cc1c[c]cc(C(=O)CC(C)(C)C)c1 + [H]", "bond_dissociation_enthalpy_kcal_per_mol": 112.6}
{"substituent": "H", "molecule": "CC(C)(C)CC(=O)c1ccccc1", "product": "CC(C)(C)CC(=O)c1c[c]ccc1 + [H]", "bond_dissociation_enthalpy_kcal_per_mol": 112.6}
{"substituent": "nitro", "molecule": "CC(C)(C)CC(=O)c1cccc([N+](=O)[O-])c1", "product": "CC(C)(C)CC(=O)c1c[c]cc([N+](=O)[O-])c1 + [H]", "bond_dissociation_enthalpy_kcal_per_mol": 113.4}
{"substituent": "isopropyl", "molecule": "CC(C)c1cccc(C(=O)CC(C)(C)C)c1", "product": "CC(C)c1c[c]cc(C(=O)CC(C)(C)C)c1 + [H]", "bond_dissociation_enthalpy_kcal_per_mol": 112.6}
{"substituent": "cyano", "molecule": "CC(C)(C)CC(=O)c1cccc(C#N)c1", "product": "CC(C)(C)CC(=O)c1c[c]cc(C#N)c1 + [H]", "bond_dissociation_enthalpy_kcal_per_mol": 113.3}
{"substituent": "tert-butyl", "molecule": "CC(C)(C)CC(=O)c1cccc(C(C)(C)C)c1", "product": "CC(C)(C)CC(=O)c1c[c]cc(C(C)(C)C)c1 + [H]", "bond_dissociation_enthalpy_kcal_per_mol": 112.5}
{"substituent": "methylsulfonyl", "molecule": "CC(C)(C)CC(=O)c1cccc(S(C)(=O)=O)c1", "product": "CC(C)(C)CC(=O)c1c[c]cc(S(C)(=O)=O)c1 + [H]", "bond_dissociation_enthalpy_kcal_per_mol": 113.2}
{"substituent": "methoxycarbonyl", "molecule": "COC(=O)c1cccc(C(=O)CC(C)(C)C)c1", "product": "COC(=O)c1c[c]cc(C(=O)CC(C)(C)C)c1 + [H]", "bond_dissociation_enthalpy_kcal_per_mol": 112.9}
{"substituent": "aminomethyl", "molecule": "CC(C)(C)CC(=O)c1cccc(CN)c1", "product": "CC(C)(C)CC(=O)c1c[c]cc(CN)c1 + [H]", "bond_dissociation_enthalpy_kcal_per_mol": 112.5}
{"substituent": "cyclopropyl", "molecule": "CC(C)(C)CC(=O)c1cccc(C2CC2)c1", "product": "CC(C)(C)CC(=O)c1c[c]cc(C2CC2)c1 + [H]", "bond_dissociation_enthalpy_kcal_per_mol": 112.6}
{"substituent": "dimethylamino", "molecule": "CN(C)c1cccc(C(=O)CC(C)(C)C)c1", "product": "CN(C)c1c[c]cc(C(=O)CC(C)(C)C)c1 + [H]", "bond_dissociation_enthalpy_kcal_per_mol": 112.3}

## Proton affinity

{"substituent": "fluoromethyl", "molecule": "O=CCSSCCF", "product": "O=CC[SH+]SCCF", "proton_affinity_kcal_per_mol": 192.4}
{"substituent": "4-pyridyl", "molecule": "O=CCSSCc1ccncc1", "product": "O=CC[SH+]SCc1ccncc1", "proton_affinity_kcal_per_mol": 189.6}
{"substituent": "methyl", "molecule": "CCSSCC=O", "product": "CCS[SH+]CC=O", "proton_affinity_kcal_per_mol": 192.5}
{"substituent": "H", "molecule": "CSSCC=O", "product": "CS[SH+]CC=O", "proton_affinity_kcal_per_mol": 190.1}
{"substituent": "2-thienyl", "molecule": "O=CCSSCc1cccs1", "product": "O=CC[SH+]SCc1cccs1", "proton_affinity_kcal_per_mol": 195.8}
{"substituent": "vinyl", "molecule": "C=CCSSCC=O", "product": "C=CCS[SH+]CC=O", "proton_affinity_kcal_per_mol": 193.7}
{"substituent": "benzyl", "molecule": "O=CCSSCCc1ccccc1", "product": "O=CC[SH+]SCCc1ccccc1", "proton_affinity_kcal_per_mol": 199.9}
{"substituent": "trifluoromethoxy", "molecule": "O=CCSSCOC(F)(F)F", "product": "O=CC[SH+]SCOC(F)(F)F", "proton_affinity_kcal_per_mol": 184.5}